Geometry of CS(=O)(=O)[C@](N)(O)CC1CCC1, C7H15NO3S (calculated, gas phase, Å, at the energy minimum)

Rotational constants (GHz): 1.775, 0.448, 0.437

27
CS(=O)(=O)[C@](N)(O)CC1CCC1 C7H15NO3S
H 2.080 -1.439 0.740
H 1.440 -1.827 -1.872
H -0.298 -1.282 0.007
H 3.792 -1.792 -1.039
C 2.402 -0.528 0.230
O -2.398 -1.129 1.703
H -4.441 0.063 0.048
H -0.774 -0.151 -1.261
H -1.204 2.564 0.767
C -3.417 0.217 -0.287
C 1.282 0.003 -0.694
O -0.852 1.965 0.099
H 1.906 -0.410 -2.835
S -2.434 0.209 1.181
C 3.219 -0.869 -1.035
C -0.731 0.699 0.678
H -3.103 -0.598 -0.931
H -0.435 1.220 2.615
H 3.870 -0.043 -1.318
H 1.433 1.066 -0.886
O -2.886 1.291 2.023
C -0.173 -0.259 -0.355
C 1.898 -0.837 -1.834
H 0.254 -0.205 2.199
N 0.059 0.733 1.874
H -3.312 1.180 -0.775
H 2.826 0.159 0.957